Computed reaction thermochemistry (gas phase, 298.15 K, from a machine-learned potential, ±0.9 kcal/mol):

reaction                                                                                                                   type                                                 heat of reaction (kcal/mol)
C=Cc1ccc(SC)c(C=CC2(C(F)(F)F)SCCS2)c1 + hydrogen, [H][H] -> C=Cc1ccc(SC)c(CCC2(C(F)(F)F)SCCS2)c1                           hydrogenation of the C=C bond                        -27.9
C=Cc1ccc(SC)c(C=CC2(C(F)(F)F)SCCS2)c1 + chlorine, ClCl -> C=Cc1cc(C=CC2(C(F)(F)F)SCCS2)c(SC)cc1Cl + hydrogen chloride, Cl  chlorination of the aromatic ring                    -28.4
C=Cc1ccc(SC)c(C=CC2(C(F)(F)F)SCCS2)c1 + methane, C -> C=CC1(C(F)(F)F)SCCS1 + C=Cc1ccc(SC)c(C)c1                            exchange of groups with methane                      8.2
C=Cc1ccc(SC)c(C=CC2(C(F)(F)F)SCCS2)c1 + hydrogen, [H][H] -> CCc1ccc(SC)c(C=CC2(C(F)(F)F)SCCS2)c1                           hydrogenation of the C=C bond                        -28.2
C=Cc1ccc(SC)c(C=CC2(C(F)(F)F)SCCS2)c1 + bromine, BrBr -> C=Cc1ccc(SC)c(C(Br)C(Br)C2(C(F)(F)F)SCCS2)c1                      addition of bromine to the C=C bond                  -19.1
C=Cc1ccc(SC)c(C=CC2(C(F)(F)F)SCCS2)c1 + hydrogen peroxide, OO -> C=Cc1ccc(SC)c(C=CC2(C(F)(F)F)SCCS2=O)c1 + water, O        oxidation of the sulfur atom with hydrogen peroxide  -50.3
C=Cc1ccc(SC)c(C=CC2(C(F)(F)F)SCCS2)c1 + 1,3-butadiene, C=CC=C -> C=Cc1ccc(SC)c(C2CC=CCC2C2(C(F)(F)F)SCCS2)c1               Diels-Alder reaction with 1,3-butadiene              -31.7
C=Cc1ccc(SC)c(C=CC2(C(F)(F)F)SCCS2)c1 + water, O -> C=Cc1ccc(SC)c(CC(O)C2(C(F)(F)F)SCCS2)c1                                addition of water to the C=C bond                    -7.7
O=C(O)c1cccc(C2CC2)c1 + nitric acid, O[N+](=O)[O-] -> O=C(O)c1cc(C2CC2)ccc1[N+](=O)[O-] + water, O                         nitration of the aromatic ring with nitric acid      -23.3
O=C(O)c1cccc(C2CC2)c1 + hydrogen, [H][H] -> CCCc1cccc(C(=O)O)c1                                                            opening of the three-membered ring with hydrogen     -35.6
O=C(O)c1cccc(C2CC2)c1 -> cyclopropylbenzene, c1ccc(C2CC2)cc1 + carbon dioxide, O=C=O                                       loss of carbon dioxide                               -3.5
O=C(O)c1cccc(C2CC2)c1 + chlorine, ClCl -> O=C(O)c1cccc(C2(Cl)CC2)c1 + hydrogen chloride, Cl                                chlorination of a saturated carbon                   -27.7
O=C(O)c1cccc(C2CC2)c1 + hydrogen, [H][H] -> CC(C)c1cccc(C(=O)O)c1                                                          opening of the three-membered ring with hydrogen     -36.5
O=C(O)c1cccc(C2CC2)c1 + chlorine, ClCl -> O=C(O)c1cccc(C2CC2)c1Cl + hydrogen chloride, Cl                                  chlorination of the aromatic ring                    -22.8
O=C(O)c1cccc(C2CC2)c1 + methanol, CO -> COC(=O)c1cccc(C2CC2)c1 + water, O                                                  esterification with methanol                         -4.9
O=C(O)c1cccc(C2CC2)c1 + chlorine, ClCl -> O=C(O)c1cccc(C2CC2Cl)c1 + hydrogen chloride, Cl                                  chlorination of a saturated carbon                   -27.9
CC#CCN(C)C(=O)Cc1ccc(C#N)cc1 + chlorine, ClCl -> CC#CCN(C)C(=O)C(Cl)c1ccc(C#N)cc1 + hydrogen chloride, Cl                  chlorination of a saturated carbon                   -25.5
CC#CCN(C)C(=O)Cc1ccc(C#N)cc1 + water, O -> CC#CCNC + N#Cc1ccc(CC(=O)O)cc1                                                  hydrolysis of the C(=O)-N bond                       7.7
CC#CCN(C)C(=O)Cc1ccc(C#N)cc1 + methane, C -> CC#CCN(C)C(C)=O + Cc1ccc(C#N)cc1                                              exchange of groups with methane                      3.2
CC#CCN(C)C(=O)Cc1ccc(C#N)cc1 + nitric acid, O[N+](=O)[O-] -> CC#CCN(C)C(=O)Cc1ccc(C#N)c([N+](=O)[O-])c1 + water, O         nitration of the aromatic ring with nitric acid      -24.2
CC#CCN(C)C(=O)Cc1ccc(C#N)cc1 + chlorine, ClCl -> CC#CCN(C)C(=O)Cc1ccc(C#N)c(Cl)c1 + hydrogen chloride, Cl                  chlorination of the aromatic ring                    -28.0
CC#CCN(C)C(=O)Cc1ccc(C#N)cc1 + chlorine, ClCl -> CC#CC(Cl)N(C)C(=O)Cc1ccc(C#N)cc1 + hydrogen chloride, Cl                  chlorination of a saturated carbon                   -28.0
CC#CCN(C)C(=O)Cc1ccc(C#N)cc1 + water, O -> CC#CCN(C)C(=O)Cc1ccc(C(N)=O)cc1                                                 addition of water to the C≡N bond                    -18.2
CC#CCN(C)C(=O)Cc1ccc(C#N)cc1 + hydrogen, [H][H] -> CC=CCN(C)C(=O)Cc1ccc(C#N)cc1                                            hydrogenation of the C#C bond to C=C                 -39.8